Electron affinities of radicals (calculated, gas phase, 298.15 K, ±0.02 eV)

radical: anion, electron affinity (eV)
COC(=O)CC([NH])CC#N: COC(=O)CC([NH-])CC#N, 1.660
COC(=O)CC(N)[CH]C#N: COC(=O)CC(N)[CH-]C#N, 1.761
COC(=O)[CH]C(N)CC#N: COC(=O)[CH-]C(N)CC#N, 2.236